Bond dissociation enthalpy by substituent, computed (gas phase, 298.15 K, ±0.02 eV)

substituent,molecule,product,bond dissociation enthalpy (eV)
cyclopropyl,CC(C)(C)c1ccc2cc(C3CC3)oc2c1,CC(C)(C)c1[c]cc2cc(C3CC3)oc2c1 + [H],4.812
dimethylamino,CN(C)c1cc2ccc(C(C)(C)C)cc2o1,CN(C)c1cc2c[c]c(C(C)(C)C)cc2o1 + [H],4.840
amino,CC(C)(C)c1ccc2cc(N)oc2c1,CC(C)(C)c1[c]cc2cc(N)oc2c1 + [H],4.842
methylthio,CSc1cc2ccc(C(C)(C)C)cc2o1,CSc1cc2c[c]c(C(C)(C)C)cc2o1 + [H],4.843
methoxy,COc1cc2ccc(C(C)(C)C)cc2o1,COc1cc2c[c]c(C(C)(C)C)cc2o1 + [H],4.844
tert-butyl,CC(C)(C)c1ccc2cc(C(C)(C)C)oc2c1,CC(C)(C)c1[c]cc2cc(C(C)(C)C)oc2c1 + [H],4.846
acetamido,CC(=O)Nc1cc2ccc(C(C)(C)C)cc2o1,CC(=O)Nc1cc2c[c]c(C(C)(C)C)cc2o1 + [H],4.846
hydroxy,CC(C)(C)c1ccc2cc(O)oc2c1,CC(C)(C)c1[c]cc2cc(O)oc2c1 + [H],4.846
isopropyl,CC(C)c1cc2ccc(C(C)(C)C)cc2o1,CC(C)c1cc2c[c]c(C(C)(C)C)cc2o1 + [H],4.847
ethyl,CCc1cc2ccc(C(C)(C)C)cc2o1,CCc1cc2c[c]c(C(C)(C)C)cc2o1 + [H],4.847
methyl,Cc1cc2ccc(C(C)(C)C)cc2o1,Cc1cc2c[c]c(C(C)(C)C)cc2o1 + [H],4.848
acetoxy,CC(=O)Oc1cc2ccc(C(C)(C)C)cc2o1,CC(=O)Oc1cc2c[c]c(C(C)(C)C)cc2o1 + [H],4.848
aminomethyl,CC(C)(C)c1ccc2cc(CN)oc2c1,CC(C)(C)c1[c]cc2cc(CN)oc2c1 + [H],4.848
vinyl,C=Cc1cc2ccc(C(C)(C)C)cc2o1,C=Cc1cc2c[c]c(C(C)(C)C)cc2o1 + [H],4.850
H,CC(C)(C)c1ccc2ccoc2c1,CC(C)(C)c1[c]cc2ccoc2c1 + [H],4.850
fluoro,CC(C)(C)c1ccc2cc(F)oc2c1,CC(C)(C)c1[c]cc2cc(F)oc2c1 + [H],4.851
hydroxymethyl,CC(C)(C)c1ccc2cc(CO)oc2c1,CC(C)(C)c1[c]cc2cc(CO)oc2c1 + [H],4.851
mercapto,CC(C)(C)c1ccc2cc(S)oc2c1,CC(C)(C)c1[c]cc2cc(S)oc2c1 + [H],4.852
chloro,CC(C)(C)c1ccc2cc(Cl)oc2c1,CC(C)(C)c1[c]cc2cc(Cl)oc2c1 + [H],4.853
bromo,CC(C)(C)c1ccc2cc(Br)oc2c1,CC(C)(C)c1[c]cc2cc(Br)oc2c1 + [H],4.853
ethynyl,C#Cc1cc2ccc(C(C)(C)C)cc2o1,C#Cc1cc2c[c]c(C(C)(C)C)cc2o1 + [H],4.853
methoxycarbonyl,COC(=O)c1cc2ccc(C(C)(C)C)cc2o1,COC(=O)c1cc2c[c]c(C(C)(C)C)cc2o1 + [H],4.855
acetyl,CC(=O)c1cc2ccc(C(C)(C)C)cc2o1,CC(=O)c1cc2c[c]c(C(C)(C)C)cc2o1 + [H],4.855
carbamoyl,CC(C)(C)c1ccc2cc(C(N)=O)oc2c1,CC(C)(C)c1[c]cc2cc(C(N)=O)oc2c1 + [H],4.855
formyl,CC(C)(C)c1ccc2cc(C=O)oc2c1,CC(C)(C)c1[c]cc2cc(C=O)oc2c1 + [H],4.856
carboxy,CC(C)(C)c1ccc2cc(C(=O)O)oc2c1,CC(C)(C)c1[c]cc2cc(C(=O)O)oc2c1 + [H],4.857
trifluoromethyl,CC(C)(C)c1ccc2cc(C(F)(F)F)oc2c1,CC(C)(C)c1[c]cc2cc(C(F)(F)F)oc2c1 + [H],4.859
methylsulfonyl,CC(C)(C)c1ccc2cc(S(C)(=O)=O)oc2c1,CC(C)(C)c1[c]cc2cc(S(C)(=O)=O)oc2c1 + [H],4.861
cyano,CC(C)(C)c1ccc2cc(C#N)oc2c1,CC(C)(C)c1[c]cc2cc(C#N)oc2c1 + [H],4.862
nitro,CC(C)(C)c1ccc2cc([N+](=O)[O-])oc2c1,CC(C)(C)c1[c]cc2cc([N+](=O)[O-])oc2c1 + [H],4.862

substituent,molecule,product,bond dissociation enthalpy (eV)
2-furyl,C=CC(=O)Cc1ccco1,C=C[C]=O + [CH2]c1ccco1,2.915
isopropenyl,C=CC(=O)CC(=C)C,C=C[C]=O + [CH2]C(=C)C,3.037
4-aminophenyl,C=CC(=O)Cc1ccc(N)cc1,C=C[C]=O + [CH2]c1ccc(N)cc1,3.048
4-chlorophenyl,C=CC(=O)Cc1ccc(Cl)cc1,C=C[C]=O + [CH2]c1ccc(Cl)cc1,3.062
4-methoxyphenyl,C=CC(=O)Cc1ccc(OC)cc1,C=C[C]=O + [CH2]c1ccc(OC)cc1,3.069
4-methylphenyl,C=CC(=O)Cc1ccc(C)cc1,C=C[C]=O + [CH2]c1ccc(C)cc1,3.076
dimethylamino,C=CC(=O)CN(C)C,C=C[C]=O + [CH2]N(C)C,3.230
methylthio,C=CC(=O)CSC,C=C[C]=O + [CH2]SC,3.306
methoxy,C=CC(=O)COC,C=C[C]=O + [CH2]OC,3.389
phenoxy,C=CC(=O)COc1ccccc1,C=C[C]=O + [CH2]Oc1ccccc1,3.452
oxiranyl,C=CC(=O)CC1CO1,C=C[C]=O + [CH2]C1CO1,3.502
hydroxy,C=CC(=O)CO,C=C[C]=O + [CH2]O,3.568
fluoro,C=CC(=O)CF,C=C[C]=O + [CH2]F,3.573
silyl,C=CC(=O)C[SiH3],C=C[C]=O + [CH2][SiH3],3.576
tert-butyl,C=CC(=O)CC(C)(C)C,C=C[C]=O + [CH2]C(C)(C)C,3.603
methyl,C=CC(=O)CC,C=C[C]=O + [CH2]C,3.622
ethyl,C=CC(=O)CCC,C=C[C]=O + [CH2]CC,3.630
isopropyl,C=CC(=O)CC(C)C,C=C[C]=O + [CH2]C(C)C,3.638
fluoromethyl,C=CC(=O)CCF,C=C[C]=O + [CH2]CF,3.650
H,C=CC(C)=O,C=C[C]=O + [CH3],3.664
dihydroxyboryl,C=CC(=O)CB(O)O,C=C[C]=O + [CH2]B(O)O,3.664
cyanomethyl,C=CC(=O)CCC#N,C=C[C]=O + [CH2]CC#N,3.687
aminomethyl,C=CC(=O)CCN,C=C[C]=O + [CH2]CN,3.702

substituent,molecule,product,bond dissociation enthalpy (eV)
hydroxymethyl,NCCC(N)CCO,[NH]C(CCN)CCO + [H],4.269
tert-butyl,CC(C)(C)CC(N)CCN,CC(C)(C)CC([NH])CCN + [H],4.287
ethyl,CCCC(N)CCN,CCCC([NH])CCN + [H],4.314
phenyl,NCCC(N)Cc1ccccc1,[NH]C(CCN)Cc1ccccc1 + [H],4.318
vinyl,C=CCC(N)CCN,C=CCC([NH])CCN + [H],4.328
formyl,NCCC(N)CC=O,[NH]C(CC=O)CCN + [H],4.334
cyclopropyl,NCCC(N)CC1CC1,[NH]C(CCN)CC1CC1 + [H],4.337
H,CC(N)CCN,CC([NH])CCN + [H],4.348
acetamido,CC(=O)NCC(N)CCN,CC(=O)NCC([NH])CCN + [H],4.349
bromo,NCCC(N)CBr,[NH]C(CBr)CCN + [H],4.351
mercapto,NCCC(N)CS,[NH]C(CS)CCN + [H],4.351
aminomethyl,NCCC(N)CCN,[NH]C(CCN)CCN + [H],4.355
fluoro,NCCC(N)CF,[NH]C(CF)CCN + [H],4.358
acetyl,CC(=O)CC(N)CCN,CC(=O)CC([NH])CCN + [H],4.361
isopropyl,CC(C)CC(N)CCN,CC(C)CC([NH])CCN + [H],4.363
hydroxy,NCCC(N)CO,[NH]C(CO)CCN + [H],4.365
amino,NCCC(N)CN,[NH]C(CN)CCN + [H],4.370
nitro,NCCC(N)C[N+](=O)[O-],[NH]C(CCN)C[N+](=O)[O-] + [H],4.372
acetoxy,CC(=O)OCC(N)CCN,CC(=O)OCC([NH])CCN + [H],4.373
methoxy,COCC(N)CCN,COCC([NH])CCN + [H],4.375
trifluoromethyl,NCCC(N)CC(F)(F)F,[NH]C(CCN)CC(F)(F)F + [H],4.376
methoxycarbonyl,COC(=O)CC(N)CCN,COC(=O)CC([NH])CCN + [H],4.377
methylthio,CSCC(N)CCN,CSCC([NH])CCN + [H],4.378
chloro,NCCC(N)CCl,[NH]C(CCl)CCN + [H],4.378
benzyl,NCCC(N)CCc1ccccc1,[NH]C(CCN)CCc1ccccc1 + [H],4.379
methyl,CCC(N)CCN,CCC([NH])CCN + [H],4.381
carbamoyl,NCCC(N)CC(N)=O,[NH]C(CCN)CC(N)=O + [H],4.381
ethynyl,C#CCC(N)CCN,C#CCC([NH])CCN + [H],4.381
dimethylamino,CN(C)CC(N)CCN,CN(C)CC([NH])CCN + [H],4.387
carboxy,NCCC(N)CC(=O)O,[NH]C(CCN)CC(=O)O + [H],4.390
methylsulfonyl,CS(=O)(=O)CC(N)CCN,CS(=O)(=O)CC([NH])CCN + [H],4.421
cyano,N#CCC(N)CCN,N#CCC([NH])CCN + [H],4.444